Calculated conformers (gas phase, atoms numbered as in the SMILES, hydrogens last, from a machine-learned potential, ±0.004 eV):

CCO[C@]1(Cc2ccnnn2)[C@@H](Cl)[C@@H]2CC[C@@H]21:

| conformer | shape | energy above the lowest (eV) |
| --- | --- | --- |
| 1 | C1-C2-O3-C4 178°; C2-O3-C4-C5 73°; O3-C4-C5-C6 58°; C4-C5-C6-C7 -80° | 0.000 |
| 2 | C1-C2-O3-C4 -173°; C2-O3-C4-C5 -64°; O3-C4-C5-C6 -39°; C4-C5-C6-C7 -23° | 0.042 |
| 3 | C1-C2-O3-C4 -168°; C2-O3-C4-C5 -76°; O3-C4-C5-C6 168°; C4-C5-C6-C7 101° | 0.052 |
| 4 | C1-C2-O3-C4 176°; C2-O3-C4-C5 -73°; O3-C4-C5-C6 -40°; C4-C5-C6-C7 -103° | 0.058 |

CC(C)(C)CC(=O)C(=O)C[SiH3]:

| conformer | shape | energy above the lowest (eV) |
| --- | --- | --- |
| 1 | C1-C2-C5-C6 -66°; C2-C5-C6-O7 84°; C5-C6-C8-O9 -7°; C6-C8-C10-Si11 -86° | 0.000 |
| 2 | C1-C2-C5-C6 -54°; C2-C5-C6-O7 -84°; C5-C6-C8-O9 10°; C6-C8-C10-Si11 -89° | 0.019 |
| 3 | C1-C2-C5-C6 -55°; C2-C5-C6-O7 -83°; C5-C6-C8-O9 8°; C6-C8-C10-Si11 163° | 0.086 |

O=C(O)CCBc1ccc(Cl)cc1:

| conformer | shape | energy above the lowest (eV) |
| --- | --- | --- |
| 1 | O1-C2-O3-H14 1°; O1-C2-C4-C5 -92°; C2-C4-C5-B6 178°; C4-C5-B6-C7 -179°; C5-B6-C7-C8 179° | 0.000 |
| 2 | O1-C2-O3-H14 0°; O1-C2-C4-C5 104°; C2-C4-C5-B6 -178°; C4-C5-B6-C7 -168°; C5-B6-C7-C8 180° | 0.000 |
| 3 | O1-C2-O3-H14 1°; O1-C2-C4-C5 -70°; C2-C4-C5-B6 -66°; C4-C5-B6-C7 99°; C5-B6-C7-C8 -178° | 0.004 |
| 4 | O1-C2-O3-H14 1°; O1-C2-C4-C5 -81°; C2-C4-C5-B6 177°; C4-C5-B6-C7 -86°; C5-B6-C7-C8 -3° | 0.027 |